## Enthalpies of isomers, calculated (gas phase, 298.15 K)

### C15H23ClN2O5 (±1.4 kJ/mol)

isomer,enthalpy above the lowest of these (kJ/mol)
O=[N+]([O-])[C@@H]1OCO[C@@]1(Cl)/C=N\[C@@]12CCCC[C@H]1CCCCCO2,51
O=[N+]([O-])[C@@H]1OCO[C@@]1(Cl)/C=N/[C@@]12CCCC[C@@H]1CCCCCO2,12
O=[N+]([O-])[C@@H]1OCO[C@]1(Cl)/C=N/[C@@]12CCCC[C@H]1CCCCCO2,8
O=[N+]([O-])[C@@H]1OCO[C@@]1(Cl)/C=N/[C@@]12CCCC[C@H]1CCCCCO2,0

### C16H21ClN4O3 (±1.4 kJ/mol)

isomer,enthalpy above the lowest of these (kJ/mol)
CC(C)(COC(=O)O)[C@@H](CC#Cc1cnccn1)[C@H]1NCN[C@H]1Cl,22
CC(C)(COC(=O)O)[C@@H](CC#Cc1cnccn1)[C@@H]1NCN[C@@H]1Cl,20
CC(C)(COC(=O)O)[C@@H](CC#Cc1cnccn1)[C@@H]1NCN[C@H]1Cl,11
CC(C)(COC(=O)O)[C@@H](CC#Cc1cnccn1)[C@H]1NCN[C@@H]1Cl,0

### C9H15Cl (±0.8 kJ/mol)

isomer,enthalpy above the lowest of these (kJ/mol)
ClC[C@@H]1C[C@@H]2CCC[C@H]1C2,6
ClC[C@@H]1C[C@H]2CCC[C@@H]1C2,0

### C9H14OS (±2 kJ/mol)

isomer,enthalpy above the lowest of these (kJ/mol)
C[S@@](=O)C=C(C1CC1)C1CC1,182
C[S@@](=O)/C(=C/C1CC1)C1CC1,169
C=C[C@@H](OC/C=C\S)C1CC1,136
C=CC(C=C)S/C=C\COC,133
C=C/C=C/CO[C@@H](C=C)SC,96
C=C[C@@H](OC)S/C=C/C(=C)C,88
C=C[C@@H](C=O)C[C@H](C=C)SC,37
C=C[C@@H](S)C[C@@H](C=C)C(C)=O,0

### C17H28F3NO3 (±1.4 kJ/mol)

isomer,enthalpy above the lowest of these (kJ/mol)
CO[C@@H]1[C@@H]2CC[C@H](CO)[C@H]2CCC[C@@H]2CNCC[C@@]21OC(F)(F)F,14
CO[C@@H]1[C@@H]2CC[C@@H](CO)[C@H]2CCC[C@@H]2CNCC[C@@]21OC(F)(F)F,12
CO[C@@H]1[C@@H]2CC[C@@H](CO)[C@@H]2CCC[C@@H]2CNCC[C@@]21OC(F)(F)F,8
CO[C@@H]1[C@@H]2CC[C@@H](CO)[C@H]2CCC[C@H]2CNCC[C@@]21OC(F)(F)F,0

### C5H10O3S (±0.8 kJ/mol)

isomer,enthalpy above the lowest of these (kJ/mol)
C/C(=C\S(C)(=O)=O)CO,10
C/C(=C/S(C)(=O)=O)CO,0

### C14H27N3O3S3 (±1.4 kJ/mol)

isomer,enthalpy above the lowest of these (kJ/mol)
CS[C@@H]1[C@H](SC)[C@@]1(NO)OC(=O)[C@@H]1C[C@@](N)(CN(C)C)S[C@@H]1C,7
CS[C@@H]1[C@@H](SC)C1(NO)OC(=O)[C@@H]1C[C@@](N)(CN(C)C)S[C@@H]1C,6
CS[C@@H]1[C@@H](SC)C1(NO)OC(=O)[C@H]1C[C@](N)(CN(C)C)S[C@@H]1C,1
CS[C@@H]1[C@@H](SC)C1(NO)OC(=O)[C@@H]1C[C@@](N)(CN(C)C)S[C@H]1C,0

### C17H24ClN3O (±1.3 kJ/mol)

isomer,enthalpy above the lowest of these (kJ/mol)
CC[C@@H]1[C@H]2CCCC[C@]12C(=O)c1cnc(N(N)CC)cc1Cl,111
CC[C@@H]1[C@@H]2CCCC[C@]12C(=O)c1cnc(N(N)CC)cc1Cl,3
CC[C@@H]1[C@H]2CCCC[C@@]12C(=O)c1cnc(N(N)CC)cc1Cl,0